Enthalpies of homolysis (calculated, isolated molecules, 298.15 K, some bonds left out, ±0.6 kcal/mol)

O=[N+]([O-])OC1CC(C(F)(F)F)CO1:

bond: radicals formed, enthalpy of homolysis (kcal/mol)
N-O: O=[N+][O-] + [O]C1CC(C(F)(F)F)CO1, 40.2
C-O: [O][N+](=O)[O-] + FC(F)(F)C1C[CH]OC1, 84.7
C-H: O=[N+]([O-])OC1CC(C(F)(F)F)[CH]O1 + hydrogen atom ([H]), 96.5
C-C: O=[N+]([O-])OC1C[CH]CO1 + F[C](F)F, 97.9
C-H: O=[N+]([O-])OC1C[C](C(F)(F)F)CO1 + hydrogen atom ([H]), 100.3
C-H: O=[N+]([O-])OC1[CH]C(C(F)(F)F)CO1 + hydrogen atom ([H]), 100.7
C-F: O=[N+]([O-])OC1CC([C](F)F)CO1 + fluorine atom ([F]), 127.6

CC(C)c1c[nH]c2cc(N(C)C)ccc12:

C-N: C[N]c1ccc2c(C(C)C)c[nH]c2c1 + methyl radical ([CH3]), 66.4
C-C: methyl radical ([CH3]) + C[CH]c1c[nH]c2cc(N(C)C)ccc12, 75.9
N-H: CC(C)C1=C[N]c2cc(N(C)C)ccc21 + hydrogen atom ([H]), 85.6
C-H: C[C](C)c1c[nH]c2cc(N(C)C)ccc12 + hydrogen atom ([H]), 86.6
C-H: [CH2]N(C)c1ccc2c(C(C)C)c[nH]c2c1 + hydrogen atom ([H]), 89.9
C-N: CC(C)c1c[nH]c2c[c]ccc12 + C[N]C, 93.2
C-H: [CH2]C(C)c1c[nH]c2cc(N(C)C)ccc12 + hydrogen atom ([H]), 101.3
C-C: isopropyl radical (C[CH]C) + CN(C)c1ccc2[c]c[nH]c2c1, 107.6
C-H: CC(C)c1c[nH]c2cc(N(C)C)[c]cc12 + hydrogen atom ([H]), 111.0
C-H: CC(C)c1c[nH]c2cc(N(C)C)c[c]c12 + hydrogen atom ([H]), 111.8
C-H: CC(C)c1c[nH]c2[c]c(N(C)C)ccc12 + hydrogen atom ([H]), 112.2
C-H: CC(C)c1[c][nH]c2cc(N(C)C)ccc12 + hydrogen atom ([H]), 119.2